Computed forces (±0.009 eV/Å), one bond to hydrogen stretched or pressed. Atoms in the order of the SMILES, hydrogens last

| molecule | bond | relaxed length (Å) | length (Å) | force on H, away from its neighbour (eV/Å) | energy above the relaxed shape (eV) |
| --- | --- | --- | --- | --- | --- |
| C=CCC[C@@H](C=C)CC | C3–H14 | 1.091 | 0.960 | 6.345 | 0.365 |